**Enthalpies of isomers of C9H16O4, calculated (isolated molecules, 298.15 K, from a machine-learned potential, ±0.6 kcal/mol)**

isomer	ΔH relative to the lowest isomer listed (kcal/mol)
COC(=O)[C@@H](O)[C@H](O)CC1CCC1	39.9
COC(=O)C[C@@H](C(=O)O)C(C)(C)C	0.0
COC(CC(C)=O)(CC(C)=O)OC	41.2
COC(=O)[C@@H](CCO)CCC(C)=O	22.0
COCCC(=O)O[C@@H](C)C[C@H]1CO1	55.9